Calculated electron affinities of radicals (isolated molecules, 298.15 K, ±0.5 kcal/mol)

{"radical": "C=CN1CCN(C[O])CC1", "anion": "C=CN1CCN(C[O-])CC1", "electron_affinity_kcal_per_mol": 52.5}